Geometry, calculated (isolated molecules, Å, at the energy minimum)

39
C15H16F2N4O2
H -2.9400 -1.2399 -2.3196
H 1.0885 -1.3064 3.9900
C 0.8995 0.0611 2.3388
F 0.0097 0.9424 4.3282
C 1.6046 -1.1678 -1.2471
N -2.8176 -0.2401 -2.3779
N 2.4276 -2.0395 -1.8323
C 1.0441 -1.3455 2.9035
N 3.2054 -2.8077 -1.0889
H 0.1706 -1.9415 2.6316
H -1.9417 2.1199 -3.4613
O -0.5366 -0.4597 -1.8371
C -2.4737 1.8586 -1.3571
N 3.1446 -2.7701 0.2238
H 1.8175 0.6211 2.5360
C 1.5364 -1.0156 0.1340
C 0.6668 0.0240 0.8172
H 1.3789 3.4008 -0.6028
H -4.2423 0.5771 -1.0655
C 0.9084 1.3490 0.2400
C -0.2191 0.8366 2.9946
H -1.9161 2.1436 -0.4678
H 2.4049 -3.0235 2.6297
C -3.1619 0.4945 -1.1569
H -3.2017 2.6406 -1.5569
C 0.7413 -0.4036 -2.2192
C 2.3289 -1.9054 0.8456
C -1.5221 0.1594 -2.7670
H -1.2485 -0.1756 -3.7624
H -0.3463 1.8399 2.5902
C 1.1595 2.4427 -0.1990
H -2.7813 0.0008 -0.2577
H -0.5324 2.0497 -2.4053
O 1.1554 0.1365 -3.2074
H 3.1910 -1.4629 2.7299
C 2.3083 -1.9779 2.3424
C -1.5335 1.6609 -2.5633
F -1.4018 0.1742 2.8450
H -0.3754 -0.2507 0.6321
SMILES: C#C[C@H]1c2c(nnnc2C(=O)O[C@@H]2CCCN2)CC[C@@H]1C(F)F

23
C7H10ClNO4
O 3.6513 1.6839 -0.6987
H 4.2351 -1.2370 -2.0795
C -4.3891 -0.3607 1.8045
C 1.2362 0.5509 -0.1814
H 2.1228 -1.0183 -1.2604
H -4.0997 -0.4951 2.8412
C 3.4619 0.5596 -1.1291
O -0.0547 -1.4140 -0.6749
C 0.0218 -0.3285 -0.1873
C -3.3170 0.3614 1.0187
H 0.9803 1.5219 -0.6079
H -4.6142 -1.3300 1.3734
O -1.8579 -1.4973 1.4863
H -3.1203 1.3495 1.4343
H 5.4491 -0.1126 -1.4302
C -2.0379 -0.4208 1.0116
H -3.6268 0.5159 -0.0156
Cl -5.8924 0.5951 1.7896
N 2.2867 -0.0872 -0.9198
H 1.5213 0.7383 0.8567
O -1.0311 0.3243 0.4107
H 4.5845 0.2904 -2.9071
C 4.4904 -0.1898 -1.9351
SMILES: CC(=O)NCC(=O)OC(=O)CCCl

19
C6H10ClNO
H -1.6027 1.5841 -1.3017
C -0.7659 0.4364 0.3048
H -2.2924 -0.0281 -1.1133
H 1.3711 -1.4199 -0.2401
H -0.9560 -1.7300 0.1264
O 0.8760 2.1648 -0.2071
C -0.4855 -0.9999 0.7812
H 1.4115 -1.9106 1.4640
H 2.6084 0.4227 0.8117
H -0.9389 -0.2693 -2.9278
H -1.4194 0.9666 1.0004
C 1.5759 0.2257 1.0762
C 1.0452 -1.1596 0.7686
N -0.4456 -0.0461 -2.0752
H -0.8676 -1.1462 1.7896
C 0.5942 1.1281 0.3388
Cl 1.3915 0.6094 2.8216
H 0.2621 0.6336 -2.3243
C -1.3619 0.5383 -1.0939
SMILES: NC[C@H]1CC[C@H](Cl)C1=O